Isomers, computed (isolated molecules, 298.15 K):

C9H10O4 (±1 kJ/mol):

isomer,enthalpy above the lowest of these (kJ/mol)
O=C1OC[C@H](CO)[C@H]1c1ccco1,0.0
O=C1OC[C@H](CO)[C@@H]1c1ccco1,2.0

C6H5F5O2 (±1 kJ/mol):

isomer,enthalpy above the lowest of these (kJ/mol)
O=C(/C=C(\O)C(F)F)CC(F)(F)F,0.0
O=C(/C=C(/O)C(F)F)CC(F)(F)F,32.9

C4H7BO3 (±0.8 kJ/mol):

isomer,enthalpy above the lowest of these (kJ/mol)
C/C(C=O)=C\B(O)O,0.0
C/C(C=O)=C/B(O)O,4.4

C8H11F3O (±0.9 kJ/mol):

isomer,enthalpy above the lowest of these (kJ/mol)
FC(F)(F)O[C@H]1CC[C@H]2C[C@H]2C1,0.0
FC(F)(F)O[C@H]1CC[C@@H]2C[C@@H]2C1,1.7
FC(F)(F)O[C@H]1CC[C@@H]2C[C@H]2C1,122.5
FC(F)(F)O[C@H]1CC[C@H]2C[C@@H]2C1,124.3

C10H23ClSi (±2 kJ/mol):

isomer,enthalpy above the lowest of these (kJ/mol)
CC(C)(C)[C@H](Cl)CC[Si](C)(C)C,0.0
CC(C)(C)CC[C@H](Cl)[Si](C)(C)C,4.5

C6H11O3P (±1.9 kJ/mol):

isomer,enthalpy above the lowest of these (kJ/mol)
C#CCC[C@H](C)P(=O)(O)O,0.0
CP(C)CC(=O)CC(=O)O,105.0
CP(C)C(=O)CCC(=O)O,109.9
CP(C)[C@H]1C(=O)OC[C@H]1O,144.4
COC(=O)CC(=O)P(C)C,167.8
COC(=O)C(=O)CP(C)C,172.9
CP(C)[C@H]1O[C@H]1CC(=O)O,218.7
COC(=O)[C@H]1O[C@@H]1P(C)C,274.7